Computed vibrations (isolated molecules, harmonic):

BrC[C@@H](O[C@@H]1CCN[C@@H]2c3scnc3SCC[C@@H]21)[C@H]1CCSO1, C15H21BrN2O2S3

Frequencies (harmonic, cm-1): 17, 31, 36, 49, 65, 77, 84, 91, 107, 129, 151, 159, 174, 179, 190, 247, 264, 270, 297, 312, 321, 354, 366, 392, 409, 430, 454, 502, 524, 534, 549, 551, 603, 638, 646, 655, 683, 697, 701, 732, 779, 797, 807, 819, 831, 844, 852, 870, 884, 892, 896, 920, 941, 959, 966, 992, 1013, 1020, 1035, 1061, 1071, 1083, 1086, 1094, 1130, 1143, 1144, 1161, 1178, 1181, 1198, 1199, 1216, 1217, 1224, 1253, 1254, 1272, 1281, 1301, 1303, 1306, 1318, 1336, 1340, 1345, 1346, 1363, 1381, 1386, 1394, 1398, 1411, 1432, 1438, 1452, 1462, 1466, 1483, 1484, 1487, 1497, 1508, 1510, 1535, 2884, 2926, 2976, 2990, 3020, 3029, 3047, 3058, 3061, 3072, 3083, 3094, 3101, 3109, 3112, 3117, 3130, 3149, 3186, 3229, 3534
Zero-point energy: 932.0 kJ/mol
Entropy at 298.15 K (vibrations below 60 cm^-1 counted as 60): 657.3 J/(mol K)
Rotational constants (GHz): 0.278, 0.099, 0.082

BrC[C@@H](O[C@@H]1CCN[C@@H]2c3scnc3SCC[C@H]21)[C@@H]1CCSO1, C15H21BrN2O2S3

Frequencies (harmonic, cm-1): 13, 23, 30, 38, 46, 61, 74, 85, 98, 119, 140, 165, 169, 184, 185, 218, 246, 298, 316, 332, 350, 360, 382, 418, 431, 456, 469, 488, 508, 524, 534, 547, 573, 590, 600, 659, 674, 679, 685, 726, 752, 787, 804, 814, 843, 849, 854, 866, 881, 900, 915, 925, 927, 951, 964, 1001, 1007, 1031, 1040, 1047, 1067, 1076, 1115, 1118, 1130, 1146, 1158, 1168, 1171, 1182, 1196, 1200, 1213, 1225, 1253, 1259, 1264, 1268, 1278, 1279, 1296, 1314, 1319, 1323, 1328, 1341, 1358, 1366, 1368, 1377, 1387, 1388, 1394, 1412, 1434, 1450, 1467, 1483, 1487, 1494, 1495, 1498, 1504, 1508, 1538, 2973, 2984, 2989, 3015, 3026, 3032, 3043, 3050, 3062, 3063, 3076, 3081, 3101, 3101, 3104, 3109, 3127, 3143, 3171, 3232, 3473
Zero-point energy: 931.3 kJ/mol
Entropy at 298.15 K (vibrations below 60 cm^-1 counted as 60): 663.0 J/(mol K)
Rotational constants (GHz): 0.325, 0.089, 0.075

CS[C@@H]1CCN(Cl)C(=O)C1, C6H10ClNOS

Frequencies (harmonic, cm-1): 39, 67, 86, 165, 190, 205, 248, 262, 322, 346, 389, 478, 543, 564, 642, 674, 744, 756, 865, 906, 942, 976, 983, 987, 1033, 1064, 1118, 1165, 1180, 1211, 1255, 1304, 1323, 1327, 1357, 1371, 1385, 1435, 1467, 1481, 1488, 1495, 1527, 1762, 3039, 3040, 3046, 3048, 3060, 3103, 3109, 3132, 3136, 3150
Zero-point energy: 418.6 kJ/mol
Entropy at 298.15 K (vibrations below 60 cm^-1 counted as 60): 428.9 J/(mol K)
Rotational constants (GHz): 1.689, 0.657, 0.591

O=C[C@@H]1COC(=O)[C@@H]1CO, C6H8O4

Frequencies (harmonic, cm-1): 54, 89, 142, 158, 218, 262, 307, 342, 461, 499, 560, 612, 626, 732, 760, 819, 847, 908, 976, 999, 1030, 1040, 1098, 1119, 1130, 1202, 1217, 1241, 1267, 1309, 1335, 1373, 1401, 1409, 1423, 1429, 1508, 1518, 1780, 1833, 2984, 3041, 3057, 3064, 3080, 3109, 3159, 3808
Zero-point energy: 372.9 kJ/mol
Entropy at 298.15 K (vibrations below 60 cm^-1 counted as 60): 395.0 J/(mol K)
Rotational constants (GHz): 1.728, 1.435, 1.008

NCCC(=O)/C=C/Cc1ccccc1, C12H15NO

Frequencies (harmonic, cm-1): 26, 30, 42, 50, 122, 139, 160, 191, 216, 274, 310, 335, 346, 410, 435, 459, 502, 545, 616, 629, 688, 712, 768, 770, 813, 860, 872, 886, 909, 932, 951, 970, 988, 992, 1006, 1018, 1021, 1050, 1064, 1100, 1103, 1122, 1172, 1199, 1202, 1205, 1228, 1233, 1291, 1331, 1334, 1354, 1363, 1374, 1404, 1431, 1446, 1474, 1488, 1508, 1535, 1634, 1655, 1656, 1684, 1749, 3007, 3025, 3027, 3061, 3073, 3086, 3156, 3171, 3172, 3174, 3187, 3196, 3208, 3508, 3593
Zero-point energy: 646.1 kJ/mol
Entropy at 298.15 K (vibrations below 60 cm^-1 counted as 60): 493.5 J/(mol K)
Rotational constants (GHz): 1.378, 0.284, 0.263